Calculated isomers (isolated molecules, 298.15 K)

C11H9NO2S (±0.2 kcal/mol)

| isomer | ΔH relative to the lowest isomer listed (kcal/mol) |
| --- | --- |
| O=C1N[C@H](c2cccs2)[C@@H]1c1ccco1 | 0.1 |
| O=C1N[C@H](c2cccs2)[C@H]1c1ccco1 | 0.0 |

C10H11NO3 (±0.6 kcal/mol)

| isomer | ΔH relative to the lowest isomer listed (kcal/mol) |
| --- | --- |
| Cc1ccc(/C=C/OC[N+](=O)[O-])cc1 | 73.7 |
| O=[N+]([O-])c1ccc(/C=C/CCO)cc1 | 66.8 |
| C=C[C@H](O/C=C/C(N)=O)c1ccco1 | 31.3 |
| O=C(O)CCO/C=C/c1ccncc1 | 2.6 |
| Nc1ccc(/C=C\OCC(=O)O)cc1 | 0.7 |
| O=C(O)C/C=N/COc1ccccc1 | 0.0 |

C10H11N (±0.2 kcal/mol)

| isomer | ΔH relative to the lowest isomer listed (kcal/mol) |
| --- | --- |
| C#CC[C@H]1C[C@H]1/C=C\CC#N | 0.8 |
| C#CC[C@H]1C[C@H]1/C=C/CC#N | 0.7 |
| C#CC[C@H]1C[C@@H]1/C=C\CC#N | 0.4 |
| C#CC[C@H]1C[C@@H]1/C=C/CC#N | 0.0 |

C13H10N4O2 (±0.8 kcal/mol)

| isomer | ΔH relative to the lowest isomer listed (kcal/mol) |
| --- | --- |
| C#CONc1cccnc1[C@H](C=O)c1ccncn1 | 119.7 |
| C(=C\c1cccc2cnccc12)/COc1nnno1 | 77.7 |
| C[C@]1([N+](=O)[O-])CNc2ccc3cnc(C#N)cc3c21 | 72.9 |
| O=C(Nc1ccccc1)Nc1ccc2nonc2c1 | 53.5 |
| O=C(Nc1ccc2nocc2c1)Nc1ccccn1 | 29.3 |
| O=C(Nc1ccccc1)Nc1ncc2occc2n1 | 0.0 |

C8H15NO (±0.2 kcal/mol)

| isomer | ΔH relative to the lowest isomer listed (kcal/mol) |
| --- | --- |
| CC[C@]12CC[C@@H]1C[C@H]2NO | 47.1 |
| CC[C@]12CC[C@@H]1C[C@@H]2NO | 46.7 |
| CC[C@]12CC[C@H]1C[C@@H]2NO | 0.2 |
| CC[C@]12CC[C@H]1C[C@H]2NO | 0.0 |

C7H8O2 (±0.19 kcal/mol)

| isomer | ΔH relative to the lowest isomer listed (kcal/mol) |
| --- | --- |
| CC#CC(=O)/C=C\CO | 1.3 |
| CC#CC(=O)/C=C/CO | 0.0 |

C9H10OS (±0.2 kcal/mol)

| isomer | ΔH relative to the lowest isomer listed (kcal/mol) |
| --- | --- |
| Oc1cccc(/C=C\CS)c1 | 2.0 |
| Oc1cccc(/C=C/CS)c1 | 0.0 |

C12H19NO2S (±0.3 kcal/mol)

| isomer | ΔH relative to the lowest isomer listed (kcal/mol) |
| --- | --- |
| C(=N/[C@H]1CCC[C@@H]2SOC[C@@H]12)/[C@@H]1CCOC1 | 1.2 |
| C(=N/[C@H]1CCC[C@@H]2SOC[C@H]12)/[C@@H]1CCOC1 | 1.1 |
| C(=N/[C@H]1CCC[C@H]2SOC[C@H]21)/[C@@H]1CCOC1 | 0.7 |
| C(=N/[C@H]1CCC[C@H]2SOC[C@H]21)/[C@H]1CCOC1 | 0.0 |